**Calculated isomers (gas phase, 298.15 K)**

C4H9NS2 (±0.007 eV)

isomer,enthalpy above the lowest of these (eV)
CSC/C=N/CS,0.000
CSC/C=N\CS,0.173

C9H14N4O3S (±0.03 eV)

isomer,enthalpy above the lowest of these (eV)
CC(=O)N[C@H]1C[C@@H]1CS(=O)(=O)Nc1c[nH]cn1,0.000
CC(=O)[C@H]1Cc2nn[nH]c2CC[C@@H]1S(N)(=O)=O,0.300
O=S(=O)(N[C@H]1CC[C@H]2NCC[C@H]21)c1ncno1,1.703
C=CN1CCCC[C@H]1S(=O)(=O)Nc1ncno1,1.731
CNC(=O)c1csc([C@H](C)CNO/C=N/O)n1,2.548
CC(C)(C)c1c(/C=N/O)cnnc1S(N)(=O)=O,2.937